**Calculated electron affinities of radicals (gas phase, 298.15 K, from a machine-learned potential, ±0.02 eV)**

radical: anion, electron affinity (eV)
[C]#Cc1ccnc(F)n1: [C-]#Cc1ccnc(F)n1, 3.973